Enthalpies of homolysis of NCCCc1ccc(F)cc1, calculated (isolated molecules, 298.15 K, from a machine-learned potential, ±0.02 eV):

bond: radicals formed | enthalpy of homolysis (eV)
C-F: NCCCc1cc[c]cc1 + fluorine atom, [F] | 5.493
C-H: NCCCc1c[c]c(F)cc1 + hydrogen atom, [H] | 4.981
C-H: NCCCc1[c]cc(F)cc1 + hydrogen atom, [H] | 4.883
C-C: [CH2]CCN + Fc1cc[c]cc1 | 4.518
C-H: NC[CH]Cc1ccc(F)cc1 + hydrogen atom, [H] | 4.315
N-H: [NH]CCCc1ccc(F)cc1 + hydrogen atom, [H] | 4.314
C-H: N[CH]CCc1ccc(F)cc1 + hydrogen atom, [H] | 3.996
C-H: NCC[CH]c1ccc(F)cc1 + hydrogen atom, [H] | 3.845
C-N: amino radical, [NH2] + [CH2]CCc1ccc(F)cc1 | 3.740
C-C: [CH2]N + [CH2]Cc1ccc(F)cc1 | 3.607
C-C: [CH2]CN + [CH2]c1ccc(F)cc1 | 3.395